**Electron affinities of radicals, computed (gas phase, 298.15 K, from a machine-learned potential, ±0.5 kcal/mol)**

radical: anion; electron affinity (kcal/mol)
CC(O)C[NH]: CC(O)C[NH-]; 30.1
CC([O])CN: CC([O-])CN; 49.2
CC([O])Cc1ccccc1: CC([O-])Cc1ccccc1; 50.4
CC([O])CCc1ccccc1: CC([O-])CCc1ccccc1; 50.9